Computed heats of reaction (gas phase, 298.15 K, from a machine-learned potential, ±4 kJ/mol)

| reaction | type | reaction enthalpy (kJ/mol) |
| --- | --- | --- |
| CNC(=O)OCS(C)(=O)=O + O → CN + CS(=O)(=O)COC(=O)O | hydrolysis of the C(=O)-N bond | 46.2 |
| CNC(=O)OCS(C)(=O)=O + ClCl → CNC(=O)OCS(=O)(=O)CCl + Cl | chlorination of a saturated carbon | -96.9 |
| CNC(=O)OCS(C)(=O)=O + ClCl → CNC(=O)OC(Cl)S(C)(=O)=O + Cl | chlorination of a saturated carbon | -101.5 |
| CNC(=O)OCS(C)(=O)=O + O → CNC(=O)O + CS(=O)(=O)CO | hydrolysis of the C(=O)-O bond | 0.0 |
| N#Cc1ccc(CC(N)(O)C(F)F)cc1 + ClCl → N#Cc1ccc(CC(N)(O)C(F)F)c(Cl)c1 + Cl | chlorination of the aromatic ring | -117.9 |
| N#Cc1ccc(CC(N)(O)C(F)F)cc1 + C → CCc1ccc(C#N)cc1 + NC(O)C(F)F | exchange of groups with methane | 29.5 |
| N#Cc1ccc(CC(N)(O)C(F)F)cc1 + ClCl → N#Cc1ccc(CC(N)(O)C(F)F)cc1Cl + Cl | chlorination of the aromatic ring | -113.6 |
| N#Cc1ccc(CC(N)(O)C(F)F)cc1 → N#Cc1ccc(CC(N)=C(F)F)cc1 + O | loss of water | 88.9 |
| N#Cc1ccc(CC(N)(O)C(F)F)cc1 + O[N+](=O)[O-] → N#Cc1ccc(CC(N)(O)C(F)F)c([N+](=O)[O-])c1 + O | nitration of the aromatic ring with nitric acid | -107.9 |
| N#Cc1ccc(CC(N)(O)C(F)F)cc1 + O[N+](=O)[O-] → N#Cc1ccc(CC(N)(O)C(F)F)cc1[N+](=O)[O-] + O | nitration of the aromatic ring with nitric acid | -97.9 |
| N#Cc1ccc(CC(N)(O)C(F)F)cc1 → N#Cc1ccc(C=C(N)C(F)F)cc1 + O | loss of water | 44.8 |
| N#Cc1ccc(CC(N)(O)C(F)F)cc1 + O → NC(=O)c1ccc(CC(N)(O)C(F)F)cc1 | addition of water to the C≡N bond | -73.4 |
| CC(=O)Oc1ccnc(C(N)=O)c1 + O → CC(=O)Oc1ccnc(C(=O)O)c1 + N | hydrolysis of the C(=O)-N bond | 15.4 |
| CC(=O)Oc1ccnc(C(N)=O)c1 + ClCl → CC(=O)Oc1ccnc(C(N)=O)c1Cl + Cl | chlorination of the aromatic ring | -89.1 |
| CC(=O)Oc1ccnc(C(N)=O)c1 + O[N+](=O)[O-] → CC(=O)Oc1cc(C(N)=O)ncc1[N+](=O)[O-] + O | nitration of the aromatic ring with nitric acid | -100.4 |
| CC(=O)Oc1ccnc(C(N)=O)c1 + ClCl → CC(=O)Oc1cc(C(N)=O)ncc1Cl + Cl | chlorination of the aromatic ring | -113.1 |
| CC(=O)Oc1ccnc(C(N)=O)c1 + O[N+](=O)[O-] → CC(=O)Oc1ccnc(C(N)=O)c1[N+](=O)[O-] + O | nitration of the aromatic ring with nitric acid | -77.9 |
| CC(=O)Oc1ccnc(C(N)=O)c1 + ClCl → NC(=O)c1cc(OC(=O)CCl)ccn1 + Cl | chlorination of a saturated carbon | -92.9 |
| CC(=O)Oc1ccnc(C(N)=O)c1 + O → CC(=O)O + NC(=O)c1cc(O)ccn1 | hydrolysis of the C(=O)-O bond | -17.7 |
| CSc1ccc2cc(C3CC3)oc2c1 + ClCl → CSc1cc(Cl)c2cc(C3CC3)oc2c1 + Cl | chlorination of the aromatic ring | -118.3 |
| CSc1ccc2cc(C3CC3)oc2c1 + ClCl → ClCSc1ccc2cc(C3CC3)oc2c1 + Cl | chlorination of a saturated carbon | -112.3 |
| CSc1ccc2cc(C3CC3)oc2c1 + ClCl → CSc1ccc2cc(C3(Cl)CC3)oc2c1 + Cl | chlorination of a saturated carbon | -113.8 |
| CSc1ccc2cc(C3CC3)oc2c1 + [H][H] → CCCc1cc2ccc(SC)cc2o1 | opening of the three-membered ring with hydrogen | -149.7 |
| CSc1ccc2cc(C3CC3)oc2c1 + O[N+](=O)[O-] → CSc1cc([N+](=O)[O-])c2cc(C3CC3)oc2c1 + O | nitration of the aromatic ring with nitric acid | -127.1 |
| CSc1ccc2cc(C3CC3)oc2c1 + ClCl → CSc1ccc2cc(C3CC3)oc2c1Cl + Cl | chlorination of the aromatic ring | -114.8 |
| CSc1ccc2cc(C3CC3)oc2c1 + O[N+](=O)[O-] → CSc1cc2oc(C3CC3)cc2cc1[N+](=O)[O-] + O | nitration of the aromatic ring with nitric acid | -111.0 |
| CSc1ccc2cc(C3CC3)oc2c1 + OO → CS(=O)c1ccc2cc(C3CC3)oc2c1 + O | oxidation of the sulfur atom with hydrogen peroxide | -218.3 |